Bond lengths and angles, computed (isolated molecules, atoms numbered as in the SMILES, hydrogens last):

C#C[C@H]1COC(=O)[C@H]1C=C

| bond | length (Å) |
| --- | --- |
| C1#C2 | 1.205 |
| C2-C3 | 1.455 |
| C3-C4 | 1.531 |
| C4-O5 | 1.433 |
| O5-C6 | 1.358 |
| C6=O7 | 1.194 |
| C6-C8 | 1.520 |
| C8-C9 | 1.505 |
| C9=C10 | 1.331 |
| C8-C3 | 1.542 |

| angle | value (degrees) |
| --- | --- |
| C1-C2-C3 | 179.2 |
| C2-C3-C4 | 113.6 |
| C2-C3-C8 | 116.4 |
| C4-C3-C8 | 100.6 |
| C3-C4-O5 | 104.5 |
| C4-O5-C6 | 110.2 |
| O5-C6-O7 | 122.4 |
| O5-C6-C8 | 109.6 |
| O7-C6-C8 | 128.1 |
| C6-C8-C9 | 111.3 |
| C6-C8-C3 | 101.0 |
| C9-C8-C3 | 112.9 |
| C8-C9-C10 | 125.4 |

C#C[C@H]1COC(=O)[C@@H]1CC(C)=O

| bond | length (Å) |
| --- | --- |
| C1#C2 | 1.205 |
| C2-C3 | 1.455 |
| C3-C4 | 1.534 |
| C4-O5 | 1.434 |
| O5-C6 | 1.352 |
| C6=O7 | 1.195 |
| C6-C8 | 1.518 |
| C8-C9 | 1.514 |
| C9-C10 | 1.516 |
| C10-C11 | 1.503 |
| C10=O12 | 1.211 |
| C8-C3 | 1.531 |

| angle | value (degrees) |
| --- | --- |
| C1-C2-C3 | 179.1 |
| C2-C3-C4 | 113.5 |
| C2-C3-C8 | 114.4 |
| C4-C3-C8 | 100.7 |
| C3-C4-O5 | 105.4 |
| C4-O5-C6 | 110.3 |
| O5-C6-O7 | 123.1 |
| O5-C6-C8 | 109.6 |
| O7-C6-C8 | 127.3 |
| C6-C8-C9 | 112.7 |
| C6-C8-C3 | 102.5 |
| C9-C8-C3 | 118.0 |
| C8-C9-C10 | 114.1 |
| C9-C10-C11 | 116.0 |

C#C[C@H]1COC(=O)[C@H]1CN

| bond | length (Å) |
| --- | --- |
| C1#C2 | 1.205 |
| C2-C3 | 1.456 |
| C3-C4 | 1.534 |
| C4-O5 | 1.435 |
| O5-C6 | 1.351 |
| C6=O7 | 1.197 |
| C6-C8 | 1.521 |
| C8-C9 | 1.526 |
| C9-N10 | 1.462 |
| C8-C3 | 1.538 |

| angle | value (degrees) |
| --- | --- |
| C1-C2-C3 | 179.6 |
| C2-C3-C4 | 113.3 |
| C2-C3-C8 | 116.1 |
| C4-C3-C8 | 102.7 |
| C3-C4-O5 | 105.1 |
| C4-O5-C6 | 110.8 |
| O5-C6-O7 | 122.5 |
| O5-C6-C8 | 110.5 |
| O7-C6-C8 | 126.9 |
| C6-C8-C9 | 109.0 |
| C6-C8-C3 | 102.4 |
| C9-C8-C3 | 116.0 |
| C8-C9-N10 | 110.5 |

C#C[C@H]1COC(=O)[C@@H]1COC

| bond | length (Å) |
| --- | --- |
| C1#C2 | 1.205 |
| C2-C3 | 1.455 |
| C3-C4 | 1.532 |
| C4-O5 | 1.434 |
| O5-C6 | 1.355 |
| C6=O7 | 1.194 |
| C6-C8 | 1.521 |
| C8-C9 | 1.510 |
| C9-O10 | 1.408 |
| O10-C11 | 1.410 |
| C8-C3 | 1.530 |

| angle | value (degrees) |
| --- | --- |
| C1-C2-C3 | 179.0 |
| C2-C3-C4 | 113.5 |
| C2-C3-C8 | 114.8 |
| C4-C3-C8 | 101.3 |
| C3-C4-O5 | 105.3 |
| C4-O5-C6 | 110.3 |
| O5-C6-O7 | 122.8 |
| O5-C6-C8 | 109.6 |
| O7-C6-C8 | 127.5 |
| C6-C8-C9 | 111.8 |
| C6-C8-C3 | 102.5 |
| C9-C8-C3 | 115.9 |
| C8-C9-O10 | 108.0 |
| C9-O10-C11 | 111.7 |

C#C[C@H]1COC(=O)[C@H]1N

| bond | length (Å) |
| --- | --- |
| C1#C2 | 1.205 |
| C2-C3 | 1.462 |
| C3-C4 | 1.533 |
| C4-O5 | 1.437 |
| O5-C6 | 1.355 |
| C6=O7 | 1.195 |
| C6-C8 | 1.528 |
| C8-N9 | 1.439 |
| C8-C3 | 1.533 |

| angle | value (degrees) |
| --- | --- |
| C1-C2-C3 | 178.3 |
| C2-C3-C4 | 111.5 |
| C2-C3-C8 | 111.5 |
| C4-C3-C8 | 100.2 |
| C3-C4-O5 | 105.7 |
| C4-O5-C6 | 109.8 |
| O5-C6-O7 | 123.2 |
| O5-C6-C8 | 109.4 |
| O7-C6-C8 | 127.4 |
| C6-C8-N9 | 116.5 |
| C6-C8-C3 | 101.7 |
| N9-C8-C3 | 115.4 |

C#C[C@H]1COC(=O)[C@@H]1N

| bond | length (Å) |
| --- | --- |
| C1#C2 | 1.205 |
| C2-C3 | 1.455 |
| C3-C4 | 1.531 |
| C4-O5 | 1.437 |
| O5-C6 | 1.351 |
| C6=O7 | 1.195 |
| C6-C8 | 1.519 |
| C8-N9 | 1.442 |
| C8-C3 | 1.529 |

| angle | value (degrees) |
| --- | --- |
| C1-C2-C3 | 179.0 |
| C2-C3-C4 | 113.6 |
| C2-C3-C8 | 115.0 |
| C4-C3-C8 | 100.8 |
| C3-C4-O5 | 105.0 |
| C4-O5-C6 | 110.0 |
| O5-C6-O7 | 123.4 |
| O5-C6-C8 | 109.8 |
| O7-C6-C8 | 126.8 |
| C6-C8-N9 | 110.5 |
| C6-C8-C3 | 101.5 |
| N9-C8-C3 | 115.0 |